Calculated conformers (gas phase, atoms numbered as in the SMILES, hydrogens last, ±0.4 kJ/mol):

C=C/C=C/C(=O)OC(C)=O

| conformer | shape | ΔE (kJ/mol) |
| --- | --- | --- |
| 1 | C1-C2-C3-C4 179°; C3-C4-C5-O6 -1°; C4-C5-O7-C8 -170°; C5-O7-C8-C9 39° | 0.00 |
| 2 | C1-C2-C3-C4 -179°; C3-C4-C5-O6 -179°; C4-C5-O7-C8 168°; C5-O7-C8-C9 -34° | 0.49 |
| 3 | C1-C2-C3-C4 -179°; C3-C4-C5-O6 -176°; C4-C5-O7-C8 -146°; C5-O7-C8-C9 -156° | 1.86 |
| 4 | C1-C2-C3-C4 -179°; C3-C4-C5-O6 3°; C4-C5-O7-C8 56°; C5-O7-C8-C9 -175° | 2.16 |
| 5 | C1-C2-C3-C4 -180°; C3-C4-C5-O6 0°; C4-C5-O7-C8 -179°; C5-O7-C8-C9 -180° | 6.57 |

C#CCC#CCCC=C

| conformer | shape | ΔE (kJ/mol) |
| --- | --- | --- |
| 1 | C5-C6-C7-C8 61°; C6-C7-C8-C9 121° | 0.00 |
| 2 | C5-C6-C7-C8 63°; C6-C7-C8-C9 120° | 0.54 |
| 3 | C5-C6-C7-C8 63°; C6-C7-C8-C9 120° | 0.73 |
| 4 | C5-C6-C7-C8 178°; C6-C7-C8-C9 117° | 0.97 |
| 5 | C5-C6-C7-C8 179°; C6-C7-C8-C9 117° | 1.12 |

C(=N\[C@@H]1Oc2cnnnc2O1)/c1cccc(NC2CCCC2)c1

| conformer | shape | ΔE (kJ/mol) |
| --- | --- | --- |
| 1 | C1-N2-C3-O4 131°; N2-C1-C12-C13 -178°; C15-C16-N17-C18 -166°; C16-N17-C18-C19 -78° | 0.00 |
| 2 | C1-N2-C3-O4 125°; N2-C1-C12-C13 178°; C15-C16-N17-C18 -166°; C16-N17-C18-C19 65° | 0.03 |
| 3 | C1-N2-C3-O4 -14°; N2-C1-C12-C13 176°; C15-C16-N17-C18 -167°; C16-N17-C18-C19 163° | 1.90 |
| 4 | C1-N2-C3-O4 128°; N2-C1-C12-C13 1°; C15-C16-N17-C18 15°; C16-N17-C18-C19 64° | 2.49 |
| 5 | C1-N2-C3-O4 124°; N2-C1-C12-C13 -1°; C15-C16-N17-C18 17°; C16-N17-C18-C19 -88° | 4.16 |

O=C(Nc1ccns1)c1cccs1

| conformer | shape | ΔE (kJ/mol) |
| --- | --- | --- |
| 1 | O1-C2-N3-C4 0°; C2-N3-C4-C5 180°; O1-C2-C9-C10 0° | 0.00 |
| 2 | O1-C2-N3-C4 -1°; C2-N3-C4-C5 -179°; O1-C2-C9-C10 -180° | 0.04 |
| 3 | O1-C2-N3-C4 1°; C2-N3-C4-C5 3°; O1-C2-C9-C10 -168° | 9.79 |
| 4 | O1-C2-N3-C4 0°; C2-N3-C4-C5 0°; O1-C2-C9-C10 0° | 10.34 |
| 5 | O1-C2-N3-C4 154°; C2-N3-C4-C5 -40°; O1-C2-C9-C10 154° | 26.35 |

C=C[C@@]1(/C=C/c2cnc(NCSC)o2)CC[C@@H]2CCCC[C@@H]2N1

| conformer | shape | ΔE (kJ/mol) |
| --- | --- | --- |
| 1 | C1-C2-C3-C4 -104°; C2-C3-C4-C5 16°; C4-C5-C6-C7 179°; N8-C9-N10-C11 15°; C9-N10-C11-S12 -172° | 0.00 |
| 2 | C1-C2-C3-C4 -101°; C2-C3-C4-C5 -130°; C4-C5-C6-C7 180°; N8-C9-N10-C11 154°; C9-N10-C11-S12 171° | 4.54 |
| 3 | C1-C2-C3-C4 11°; C2-C3-C4-C5 -129°; C4-C5-C6-C7 -179°; N8-C9-N10-C11 155°; C9-N10-C11-S12 169° | 4.72 |
| 4 | C1-C2-C3-C4 -12°; C2-C3-C4-C5 109°; C4-C5-C6-C7 178°; N8-C9-N10-C11 17°; C9-N10-C11-S12 94° | 5.51 |
| 5 | C1-C2-C3-C4 112°; C2-C3-C4-C5 -20°; C4-C5-C6-C7 -14°; N8-C9-N10-C11 16°; C9-N10-C11-S12 -174° | 11.43 |

C=C[C@@]1(/C=C/c2cnc(NCSC)o2)CC[C@@H]2CCCC[C@H]2N1

| conformer | shape | ΔE (kJ/mol) |
| --- | --- | --- |
| 1 | C1-C2-C3-C4 -98°; C2-C3-C4-C5 4°; C4-C5-C6-C7 180°; N8-C9-N10-C11 19°; C9-N10-C11-S12 95° | 0.00 |
| 2 | C1-C2-C3-C4 108°; C2-C3-C4-C5 110°; C4-C5-C6-C7 16°; N8-C9-N10-C11 22°; C9-N10-C11-S12 93° | 4.05 |
| 3 | C1-C2-C3-C4 107°; C2-C3-C4-C5 112°; C4-C5-C6-C7 -180°; N8-C9-N10-C11 156°; C9-N10-C11-S12 174° | 4.79 |
| 4 | C1-C2-C3-C4 119°; C2-C3-C4-C5 -18°; C4-C5-C6-C7 5°; N8-C9-N10-C11 15°; C9-N10-C11-S12 -168° | 5.75 |
| 5 | C1-C2-C3-C4 108°; C2-C3-C4-C5 112°; C4-C5-C6-C7 21°; N8-C9-N10-C11 -14°; C9-N10-C11-S12 171° | 8.49 |